Relaxed molecules: calculated positions (Å); atoms in the order of the SMILES, hydrogens last

{"atoms": ["C", "C", "C", "C", "C", "N", "C", "C", "C", "O", "C", "C", "C", "C", "C", "C", "C", "C", "H", "H", "H", "H", "H", "H", "H", "H", "H", "H", "H", "H", "H", "H", "H"],
 "positions": [[-1.364, -5.483, -2.455], [-1.408, -4.349, -1.471], [-2.625, -3.802, -1.059], [-2.678, -2.789, -0.112], [-1.501, -2.27, 0.426], [-1.583, -1.278, 1.426], [-1.052, -0.129, 1.23], [-0.409, 0.349, 0.014], [0.147, 1.564, -0.081], [0.111, 2.45, 0.949], [1.073, 3.435, 0.974], [2.358, 3.233, 0.485], [3.283, 4.269, 0.575], [2.935, 5.481, 1.157], [1.647, 5.659, 1.655], [0.71, 4.639, 1.564], [-0.279, -2.809, 0.027], [-0.24, -3.837, -0.909], [-0.413, -5.508, -2.983], [-1.489, -6.442, -1.951], [-2.161, -5.393, -3.192], [-3.547, -4.185, -1.478], [-3.627, -2.387, 0.217], [-1.111, 0.576, 2.054], [-0.396, -0.277, -0.864], [0.615, 1.924, -0.989], [2.64, 2.28, 0.064], [4.285, 4.117, 0.198], [3.66, 6.279, 1.227], [1.368, 6.598, 2.111], [-0.295, 4.758, 1.94], [0.636, -2.427, 0.459], [0.716, -4.247, -1.206]]}

Bonds of each atom but hydrogen, with their lengths:
C1: C2 1.502, H19 1.088, H20 1.091, H21 1.089
C2: C1 1.502, C3 1.396, C18 1.394
C3: C2 1.396, C4 1.388, H22 1.083
C4: C3 1.388, C5 1.394, H23 1.082
C5: C4 1.394, N6 1.411, C17 1.394
N6: C5 1.411, C7 1.281
C7: N6 1.281, C8 1.456, H24 1.086
C8: C7 1.456, C9 1.340, H25 1.078
C9: C8 1.340, O10 1.359, H26 1.083
O10: C9 1.359, C11 1.377
C11: O10 1.377, C12 1.390, C16 1.389
C12: C11 1.390, C13 1.392, H27 1.079
C13: C12 1.392, C14 1.389, H28 1.081
C14: C13 1.389, C15 1.392, H29 1.080
C15: C14 1.392, C16 1.388, H30 1.081
C16: C11 1.389, C15 1.388, H31 1.080
C17: C5 1.394, C18 1.391, H32 1.082
C18: C2 1.394, C17 1.391, H33 1.082

Double bonds: N6=C7, C8=C9
Aromatic bonds: C2:C3, C2:C18, C3:C4, C4:C5, C5:C17, C11:C12, C11:C16, C12:C13, C13:C14, C14:C15, C15:C16, C17:C18

SMILES: Cc1ccc(/N=C\C=C/Oc2ccccc2)cc1


{"atoms": ["O", "C", "O", "C", "C", "C", "O", "N", "C", "C", "C", "C", "C", "F", "C", "C", "H", "H", "H", "H", "H", "H", "H", "H", "H", "H"],
 "positions": [[-1.831, 2.573, 0.897], [-2.884, 2.279, 1.404], [-3.93, 3.124, 1.45], [-3.196, 0.965, 2.063], [-2.033, 0.005, 1.934], [-1.773, -0.344, 0.489], [-2.619, -0.271, -0.373], [-0.479, -0.839, 0.251], [0.189, -0.265, -0.671], [1.528, -0.704, -1.061], [2.212, -0.004, -2.053], [3.483, -0.398, -2.454], [4.046, -1.501, -1.842], [5.27, -1.894, -2.219], [3.396, -2.22, -0.849], [2.131, -1.814, -0.459], [-3.65, 3.932, 1.003], [-3.439, 1.16, 3.108], [-4.091, 0.562, 1.593], [-1.122, 0.418, 2.364], [-2.242, -0.928, 2.463], [-0.221, 0.595, -1.205], [1.746, 0.857, -2.516], [4.031, 0.129, -3.221], [3.883, -3.074, -0.404], [1.591, -2.347, 0.31]]}

Bonds of each atom but hydrogen, with their lengths:
O1: C2 1.205
C2: O1 1.205, O3 1.345, C4 1.503
O3: C2 1.345, H17 0.965
C4: C2 1.503, C5 1.514, H18 1.090, H19 1.088
C5: C4 1.514, C6 1.509, H20 1.089, H21 1.093
C6: C5 1.509, O7 1.210, N8 1.406
O7: C6 1.210
N8: C6 1.406, C9 1.275
C9: N8 1.275, C10 1.462, H22 1.092
C10: C9 1.462, C11 1.394, C16 1.399
C11: C10 1.394, C12 1.390, H23 1.083
C12: C11 1.390, C13 1.381, H24 1.080
C13: C12 1.381, F14 1.340, C15 1.388
F14: C13 1.340
C15: C13 1.388, C16 1.385, H25 1.079
C16: C10 1.399, C15 1.385, H26 1.080

Double bonds: O1=C2, C6=O7, N8=C9
Aromatic bonds: C10:C11, C10:C16, C11:C12, C12:C13, C13:C15, C15:C16

SMILES: O=C(O)CCC(=O)/N=C/c1ccc(F)cc1


{"atoms": ["C", "S", "C", "C", "O", "N", "C", "O", "C", "Cl", "H", "H", "H", "H", "H", "H"],
 "positions": [[0.76, -2.21, -1.31], [-0.728, -1.319, -0.824], [-0.036, 0.334, -0.532], [0.892, 0.281, 0.673], [2.017, -0.143, 0.711], [0.183, 0.778, 1.753], [-1.063, 1.286, 1.44], [-1.879, 1.698, 2.217], [-1.174, 1.245, -0.084], [-0.947, 2.906, -0.685], [0.434, -3.223, -1.537], [1.487, -2.227, -0.504], [1.195, -1.765, -2.2], [0.483, 0.692, -1.417], [0.538, 0.751, 2.695], [-2.162, 0.918, -0.395]]}

Bonds of each atom but hydrogen, with their lengths:
C1: S2 1.801, H11 1.088, H12 1.086, H13 1.086
S2: C1 1.801, C3 1.816
C3: S2 1.816, C4 1.522, C9 1.525, H14 1.087
C4: C3 1.522, O5 1.203, N6 1.384
O5: C4 1.203
N6: C4 1.384, C7 1.382, H15 1.007
C7: N6 1.382, O8 1.200, C9 1.529
O8: C7 1.200
C9: C3 1.525, C7 1.529, Cl10 1.781, H16 1.086
Cl10: C9 1.781

Double bonds: C4=O5, C7=O8

SMILES: CS[C@@H]1C(=O)NC(=O)[C@H]1Cl